## Conformers, calculated (isolated molecules, atoms numbered as in the SMILES, hydrogens last, ±0.1 kcal/mol)

### CCc1ccc(NO)cn1

| conformer | shape | ΔE (kcal/mol) |
| --- | --- | --- |
| 1 | C1-C2-C3-C4 109°; C5-C6-N7-O8 28°; C6-N7-O8-H19 -124° | 0.00 |
| 2 | C1-C2-C3-C4 112°; C5-C6-N7-O8 -153°; C6-N7-O8-H19 -123° | 0.45 |

### CCc1ccc(O)c(N[C@H](CCO)C(=O)O)c1

| conformer | shape | ΔE (kcal/mol) |
| --- | --- | --- |
| 1 | C1-C2-C3-C4 -95°; C5-C6-O7-H25 -155°; C6-C8-N9-C10 70°; C8-N9-C10-C11 -156°; N9-C10-C11-C12 72°; hydrogen bond O7-H···O13 1.87 Å | 0.00 |
| 2 | C1-C2-C3-C4 -95°; C5-C6-O7-H25 -138°; C6-C8-N9-C10 -111°; C8-N9-C10-C11 -167°; N9-C10-C11-C12 -70°; hydrogen bond O7-H···O15 1.92 Å; hydrogen bond N9-H···O13 2.23 Å | 0.62 |
| 3 | C1-C2-C3-C4 -90°; C5-C6-O7-H25 -1°; C6-C8-N9-C10 -56°; C8-N9-C10-C11 -127°; N9-C10-C11-C12 -172°; hydrogen bond O13-H···O15 2.06 Å | 1.39 |
| 4 | C1-C2-C3-C4 -91°; C5-C6-O7-H25 157°; C6-C8-N9-C10 179°; C8-N9-C10-C11 -173°; N9-C10-C11-C12 -69°; hydrogen bond N9-H···O13 2.10 Å | 1.55 |
| 5 | C1-C2-C3-C4 99°; C5-C6-O7-H25 -161°; C6-C8-N9-C10 -168°; C8-N9-C10-C11 -176°; N9-C10-C11-C12 74°; hydrogen bond N9-H···O13 2.04 Å | 2.23 |